# Conformers, calculated (isolated molecules, atoms numbered as in the SMILES, hydrogens last, machine-learned potential, ±0.1 kcal/mol)

## CC(=O)c1nnc2c(n1)CCC[C@@H]2F

conformer: shape, relative energy (kcal/mol)
1: C1-C2-C4-N5 -2°, 0.00
2: C1-C2-C4-N5 -179°, 1.52
3: C1-C2-C4-N5 -3°, 1.86
4: C1-C2-C4-N5 -3°, 2.77
5: C1-C2-C4-N5 178°, 3.51

## OCCc1ccc(Br)o1

1: H10-O1-C2-C3 57°; O1-C2-C3-C4 -64°; C2-C3-C4-C5 103°, 0.00
2: H10-O1-C2-C3 -178°; O1-C2-C3-C4 180°; C2-C3-C4-C5 111°, 1.14
3: H10-O1-C2-C3 -70°; O1-C2-C3-C4 -179°; C2-C3-C4-C5 108°, 1.32
4: H10-O1-C2-C3 -170°; O1-C2-C3-C4 67°; C2-C3-C4-C5 -113°, 1.32
5: H10-O1-C2-C3 180°; O1-C2-C3-C4 67°; C2-C3-C4-C5 -32°, 1.81

## C/C(C=O)=C/B(O)O

1: C1-C2-C3-O4 1°; C2-C5-B6-O7 -4°; C5-B6-O7-H14 180°; C5-B6-O8-H15 0°, 0.00
2: C1-C2-C3-O4 1°; C2-C5-B6-O7 -4°; C5-B6-O7-H14 -180°; C5-B6-O8-H15 -180°, 2.33
3: C1-C2-C3-O4 -2°; C2-C5-B6-O7 118°; C5-B6-O7-H14 -5°; C5-B6-O8-H15 -1°, 2.43